# Vibrations, computed (gas phase, harmonic)

## C1CC[C@@H]2[C@@H](C1)C[C@@H]1NCCC[C@@H]21, C12H21N

Frequencies (harmonic, cm-1): 66, 112, 137, 186, 198, 252, 284, 331, 337, 394, 428, 446, 471, 504, 508, 528, 608, 628, 771, 808, 811, 848, 864, 873, 878, 906, 921, 931, 964, 970, 1006, 1058, 1065, 1073, 1080, 1093, 1112, 1120, 1131, 1137, 1161, 1168, 1184, 1195, 1213, 1226, 1234, 1255, 1278, 1288, 1295, 1303, 1317, 1333, 1341, 1349, 1354, 1363, 1369, 1376, 1378, 1380, 1392, 1394, 1417, 1435, 1475, 1486, 1490, 1493, 1495, 1501, 1506, 1508, 1514, 2891, 2934, 2980, 2995, 3012, 3015, 3023, 3024, 3033, 3037, 3039, 3045, 3065, 3067, 3069, 3083, 3086, 3088, 3090, 3095, 3512
Zero-point energy: 834 kJ/mol
Entropy at 298.15 K (vibrations below 60 cm^-1 counted as 60): 429.1 J/(mol K)
Rotational constants (GHz): 1.760, 0.519, 0.427

## C1CC[C@@H]2[C@@H](C1)C[C@H]1NCCC[C@@H]21, C12H21N

Frequencies (harmonic, cm-1): 68, 111, 148, 187, 236, 294, 317, 337, 351, 388, 419, 440, 461, 498, 518, 562, 631, 678, 763, 803, 813, 843, 854, 878, 879, 902, 921, 946, 956, 960, 991, 1027, 1052, 1060, 1073, 1078, 1102, 1106, 1123, 1134, 1139, 1171, 1177, 1201, 1213, 1234, 1235, 1264, 1280, 1285, 1300, 1310, 1321, 1330, 1338, 1346, 1361, 1369, 1373, 1376, 1381, 1386, 1396, 1403, 1410, 1425, 1478, 1485, 1488, 1491, 1492, 1494, 1494, 1505, 1509, 2925, 2951, 2975, 2996, 3003, 3013, 3016, 3017, 3020, 3022, 3040, 3043, 3060, 3064, 3065, 3072, 3077, 3082, 3090, 3096, 3524
Zero-point energy: 835 kJ/mol
Entropy at 298.15 K (vibrations below 60 cm^-1 counted as 60): 424.0 J/(mol K)
Rotational constants (GHz): 1.515, 0.584, 0.484

## C1CC[C@@H]2[C@@H](C1)C[C@H]1NCCC[C@H]21, C12H21N

Frequencies (harmonic, cm-1): 84, 102, 160, 189, 230, 253, 288, 329, 353, 371, 413, 447, 471, 496, 509, 559, 583, 687, 756, 801, 820, 854, 858, 868, 878, 909, 911, 935, 958, 981, 987, 1040, 1062, 1067, 1085, 1093, 1108, 1113, 1137, 1140, 1153, 1179, 1190, 1196, 1208, 1226, 1254, 1263, 1274, 1280, 1289, 1305, 1321, 1332, 1342, 1351, 1359, 1363, 1376, 1377, 1380, 1387, 1398, 1411, 1414, 1428, 1474, 1486, 1491, 1493, 1497, 1501, 1507, 1509, 1515, 2883, 2935, 2989, 3005, 3021, 3026, 3028, 3030, 3034, 3036, 3038, 3042, 3068, 3069, 3073, 3082, 3088, 3088, 3089, 3093, 3511
Zero-point energy: 835 kJ/mol
Entropy at 298.15 K (vibrations below 60 cm^-1 counted as 60): 425.1 J/(mol K)
Rotational constants (GHz): 1.760, 0.525, 0.432

## C1CC[C@@H]2[C@@H](C1)C[C@H]1NNC[C@@H]21, C10H18N2

Frequencies (harmonic, cm-1): 74, 109, 189, 219, 240, 312, 325, 386, 432, 460, 466, 482, 571, 582, 710, 740, 803, 834, 850, 860, 866, 873, 897, 914, 950, 957, 968, 972, 1011, 1050, 1059, 1070, 1080, 1096, 1111, 1119, 1136, 1143, 1184, 1198, 1222, 1225, 1253, 1269, 1286, 1290, 1298, 1307, 1324, 1340, 1344, 1359, 1372, 1375, 1377, 1385, 1408, 1414, 1429, 1488, 1492, 1493, 1498, 1499, 1505, 1522, 2949, 2978, 3012, 3013, 3017, 3022, 3032, 3040, 3059, 3062, 3068, 3074, 3076, 3079, 3097, 3102, 3490, 3517
Zero-point energy: 728 kJ/mol
Entropy at 298.15 K (vibrations below 60 cm^-1 counted as 60): 403.2 J/(mol K)
Rotational constants (GHz): 1.952, 0.673, 0.560

## C1CC[C@@H]2[C@@H](C1)C[C@H]1NNC[C@H]21, C10H18N2

Frequencies (harmonic, cm-1): 99, 120, 177, 203, 250, 303, 337, 367, 372, 427, 451, 492, 550, 572, 668, 721, 784, 809, 837, 844, 864, 890, 914, 938, 949, 957, 984, 1008, 1028, 1047, 1074, 1082, 1096, 1106, 1121, 1132, 1171, 1188, 1203, 1215, 1235, 1252, 1261, 1266, 1282, 1288, 1303, 1321, 1344, 1355, 1365, 1368, 1375, 1382, 1406, 1409, 1422, 1425, 1455, 1469, 1491, 1492, 1498, 1502, 1508, 1519, 2940, 2977, 2994, 3016, 3019, 3022, 3022, 3024, 3047, 3049, 3070, 3071, 3074, 3081, 3107, 3112, 3503, 3515
Zero-point energy: 730 kJ/mol
Entropy at 298.15 K (vibrations below 60 cm^-1 counted as 60): 403.2 J/(mol K)
Rotational constants (GHz): 2.098, 0.630, 0.513

## C1CC[C@@H]2[C@@H](C1)C[C@@H]1OCCC[C@@H]21, C12H20O

Frequencies (harmonic, cm-1): 73, 115, 182, 187, 209, 296, 320, 334, 338, 396, 422, 440, 465, 490, 524, 533, 614, 627, 792, 818, 847, 858, 866, 876, 903, 907, 942, 953, 969, 992, 1055, 1065, 1068, 1077, 1082, 1096, 1116, 1129, 1135, 1152, 1183, 1192, 1207, 1219, 1221, 1235, 1261, 1280, 1293, 1301, 1313, 1315, 1337, 1341, 1346, 1364, 1370, 1376, 1378, 1383, 1391, 1400, 1406, 1421, 1438, 1484, 1489, 1491, 1495, 1496, 1500, 1506, 1507, 2936, 2966, 2979, 2992, 3001, 3014, 3015, 3018, 3018, 3022, 3037, 3057, 3065, 3066, 3073, 3074, 3079, 3087, 3108, 3111
Zero-point energy: 801 kJ/mol
Entropy at 298.15 K (vibrations below 60 cm^-1 counted as 60): 422.4 J/(mol K)
Rotational constants (GHz): 1.799, 0.516, 0.421